Conformers (calculated, isolated molecules, atoms numbered as in the SMILES, hydrogens last, machine-learned potential, ±0.1 kcal/mol)

**CP(C)[C@@H]1CCC[C@H](COCS(=O)(=O)c2nnon2)C1**

conformer,shape,relative energy (kcal/mol)
1,C1-P2-C4-C5 -168°; C7-C8-C9-O10 63°; C8-C9-O10-C11 -176°; C9-O10-C11-S12 -86°; O10-C11-S12-O13 57°; P2 on C4 equatorial; C9 on C8 equatorial,0.00
2,C1-P2-C4-C5 81°; C7-C8-C9-O10 61°; C8-C9-O10-C11 -178°; C9-O10-C11-S12 -87°; O10-C11-S12-O13 56°; P2 on C4 equatorial; C9 on C8 equatorial,1.04
3,C1-P2-C4-C5 83°; C7-C8-C9-O10 175°; C8-C9-O10-C11 -76°; C9-O10-C11-S12 116°; O10-C11-S12-O13 -61°; P2 on C4 equatorial; C9 on C8 equatorial,1.35
4,C1-P2-C4-C5 -168°; C7-C8-C9-O10 62°; C8-C9-O10-C11 168°; C9-O10-C11-S12 76°; O10-C11-S12-O13 166°; P2 on C4 equatorial; C9 on C8 equatorial,2.32
5,C1-P2-C4-C5 -170°; C7-C8-C9-O10 -63°; C8-C9-O10-C11 173°; C9-O10-C11-S12 75°; O10-C11-S12-O13 158°; P2 on C4 equatorial; C9 on C8 equatorial,2.98

**O=C[C@@H]1CCC(=O)[C@@H](S)C1**

conformer,shape,relative energy (kcal/mol)
1,O1-C2-C3-C4 -6°; C6-C8-S9-H18 1°,0.00
2,O1-C2-C3-C4 128°; C6-C8-S9-H18 7°,0.27
3,O1-C2-C3-C4 -116°; C6-C8-S9-H18 -61°,1.16
4,O1-C2-C3-C4 122°; C6-C8-S9-H18 70°,1.68
5,O1-C2-C3-C4 125°; C6-C8-S9-H18 -171°,1.83

**O=C[C@@H]1CCC(=O)[C@H](S)C1**

conformer,shape,relative energy (kcal/mol)
1,O1-C2-C3-C4 1°; C6-C8-S9-H18 -3°,0.00
2,O1-C2-C3-C4 -119°; C6-C8-S9-H18 -4°,0.65
3,O1-C2-C3-C4 -5°; C6-C8-S9-H18 -57°,1.10
4,O1-C2-C3-C4 127°; C6-C8-S9-H18 -179°,1.25
5,O1-C2-C3-C4 -14°; C6-C8-S9-H18 166°,1.75

**COCCOC(=O)/C=C\[Si](C)(C)C**

conformer,shape,relative energy (kcal/mol)
1,C1-O2-C3-C4 -177°; O2-C3-C4-O5 68°; C3-C4-O5-C6 81°; C4-O5-C6-O7 1°; O5-C6-C8-C9 178°,0.00
2,C1-O2-C3-C4 -76°; O2-C3-C4-O5 -62°; C3-C4-O5-C6 97°; C4-O5-C6-O7 7°; O5-C6-C8-C9 170°,0.08
3,C1-O2-C3-C4 -176°; O2-C3-C4-O5 70°; C3-C4-O5-C6 180°; C4-O5-C6-O7 -1°; O5-C6-C8-C9 178°,0.19
4,C1-O2-C3-C4 178°; O2-C3-C4-O5 175°; C3-C4-O5-C6 83°; C4-O5-C6-O7 0°; O5-C6-C8-C9 176°,0.42
5,C1-O2-C3-C4 179°; O2-C3-C4-O5 174°; C3-C4-O5-C6 84°; C4-O5-C6-O7 -1°; O5-C6-C8-C9 -179°,0.42

**C(=Cc1ccco1)=Cc1cccs1**

conformer,shape,relative energy (kcal/mol)
1,C1-C2-C3-C4 -179°; C1-C8-C9-C10 -179°,0.00
2,C1-C2-C3-C4 -3°; C1-C8-C9-C10 -178°,0.31
3,C1-C2-C3-C4 179°; C1-C8-C9-C10 -9°,0.89
4,C1-C2-C3-C4 -2°; C1-C8-C9-C10 -1°,1.14

**C=C[C@@H](OC(=O)COc1ccccc1)C(=O)OC**

conformer,shape,relative energy (kcal/mol)
1,C1-C2-C3-O4 -9°; C2-C3-O4-C5 -175°; C3-O4-C5-O6 7°; O4-C5-C7-O8 -13°; C5-C7-O8-C9 81°,0.00
2,C1-C2-C3-O4 5°; C2-C3-O4-C5 -158°; C3-O4-C5-O6 3°; O4-C5-C7-O8 -14°; C5-C7-O8-C9 -67°,0.49
3,C1-C2-C3-O4 132°; C2-C3-O4-C5 -178°; C3-O4-C5-O6 4°; O4-C5-C7-O8 -3°; C5-C7-O8-C9 80°,0.81
4,C1-C2-C3-O4 132°; C2-C3-O4-C5 -174°; C3-O4-C5-O6 6°; O4-C5-C7-O8 52°; C5-C7-O8-C9 71°,1.71
5,C1-C2-C3-O4 133°; C2-C3-O4-C5 -175°; C3-O4-C5-O6 2°; O4-C5-C7-O8 41°; C5-C7-O8-C9 70°,1.76